Computed conformers (isolated molecules, atoms numbered as in the SMILES, hydrogens last, ±0.4 kJ/mol)

O=C(O)C/C=C\C=N\OC(F)(F)F

conformer: shape | relative energy (kJ/mol)
1: O1-C2-O3-H14 0°; O1-C2-C4-C5 9°; C2-C4-C5-C6 144°; C5-C6-C7-N8 180°; C7-N8-O9-C10 -179° | 0.0
2: O1-C2-O3-H14 1°; O1-C2-C4-C5 -95°; C2-C4-C5-C6 82°; C5-C6-C7-N8 178°; C7-N8-O9-C10 -180° | 1.5
3: O1-C2-O3-H14 -1°; O1-C2-C4-C5 119°; C2-C4-C5-C6 -111°; C5-C6-C7-N8 -179°; C7-N8-O9-C10 180° | 1.9
4: O1-C2-O3-H14 -1°; O1-C2-C4-C5 94°; C2-C4-C5-C6 95°; C5-C6-C7-N8 179°; C7-N8-O9-C10 179° | 2.1

CC/C(S)=N\C

1: C1-C2-C3-S4 -86°; C2-C3-S4-H12 174° | 0.0
2: C1-C2-C3-S4 81°; C2-C3-S4-H12 5° | 5.2

O=CCC(=O)/C=C(/O)C1CC1

1: O1-C2-C3-C4 -105°; C2-C3-C4-O5 -108°; C3-C4-C6-C7 180°; C6-C7-O8-H16 -1°; C6-C7-C9-C10 147° | 0.0
2: O1-C2-C3-C4 137°; C2-C3-C4-O5 58°; C3-C4-C6-C7 180°; C6-C7-O8-H16 -179°; C6-C7-C9-C10 147° | 10.3
3: O1-C2-C3-C4 137°; C2-C3-C4-O5 58°; C3-C4-C6-C7 -178°; C6-C7-O8-H16 180°; C6-C7-C9-C10 -147° | 10.3
4: O1-C2-C3-C4 132°; C2-C3-C4-O5 65°; C3-C4-C6-C7 179°; C6-C7-O8-H16 -178°; C6-C7-C9-C10 -142° | 10.3

O=CCC(=O)/C=C(\O)C1CC1

1: O1-C2-C3-C4 137°; C2-C3-C4-O5 58°; C3-C4-C6-C7 180°; C6-C7-O8-H16 0°; C6-C7-C9-C10 145°; hydrogen bond O8-H···O5 1.62 Å | 0.0
2: O1-C2-C3-C4 113°; C2-C3-C4-O5 112°; C3-C4-C6-C7 179°; C6-C7-O8-H16 0°; C6-C7-C9-C10 -144°; hydrogen bond O8-H···O5 1.63 Å | 1.8
3: O1-C2-C3-C4 -4°; C2-C3-C4-O5 -96°; C3-C4-C6-C7 -178°; C6-C7-O8-H16 1°; C6-C7-C9-C10 147°; hydrogen bond O8-H···O5 1.62 Å | 6.1
4: O1-C2-C3-C4 135°; C2-C3-C4-O5 59°; C3-C4-C6-C7 180°; C6-C7-O8-H16 0°; C6-C7-C9-C10 35°; hydrogen bond O8-H···O5 1.61 Å | 7.9

C1C[C@@H]2NCOC[C@H]2N1

1: C2 on C3 equatorial; N9 on C8 equatorial | 0.0
2: C2 on C3 equatorial; N9 on C8 equatorial | 12.7
3: differs in other angles | 24.5

C=C/C=C\CC(=O)OC

1: C1-C2-C3-C4 -179°; C3-C4-C5-C6 -145°; C4-C5-C6-O7 -14°; C5-C6-O8-C9 178° | 0.0
2: C1-C2-C3-C4 178°; C3-C4-C5-C6 98°; C4-C5-C6-O7 -105°; C5-C6-O8-C9 -176° | 1.0
3: C1-C2-C3-C4 -180°; C3-C4-C5-C6 120°; C4-C5-C6-O7 66°; C5-C6-O8-C9 178° | 1.2
4: C1-C2-C3-C4 -179°; C3-C4-C5-C6 -104°; C4-C5-C6-O7 37°; C5-C6-O8-C9 -178° | 4.5
5: C1-C2-C3-C4 41°; C3-C4-C5-C6 -103°; C4-C5-C6-O7 101°; C5-C6-O8-C9 177° | 7.8